Enthalpies of homolysis, calculated (isolated molecules, 298.15 K, from a machine-learned potential, ±0.5 kcal/mol)

CC(=O)C=C(C)CCO

bond: radicals formed; enthalpy of homolysis (kcal/mol)
- C-C: [CH2]C(C)=CC(C)=O + [CH2]O; 73.0
- C-C: [CH3] + CC(=C[C]=O)CCO; 84.9
- C-H: [CH2]C(=CC(C)=O)CCO + [H]; 86.4
- C-H: CC(=O)C=C(C)[CH]CO + [H]; 88.4
- C-H: CC(=O)C=C(C)C[CH]O + [H]; 92.4
- C-H: [CH2]C(=O)C=C(C)CCO + [H]; 95.9
- C-O: [CH2]CC(C)=CC(C)=O + [OH]; 97.1
- C-C: C[C]=O + [CH]=C(C)CCO; 97.8
- C-C: CC(=O)C=[C]CCO + [CH3]; 99.1
- C-C: C[C]=CC(C)=O + [CH2]CO; 99.8
- O-H: CC(=O)C=C(C)CC[O] + [H]; 106.2
- C-H: CC(=O)[C]=C(C)CCO + [H]; 109.1

CC(=O)NC(C)=CCN

- C-N: [CH2]C=C(C)NC(C)=O + [NH2]; 71.3
- C-H: CC(=O)NC(C)=C[CH]N + [H]; 80.4
- C-N: C[C]=O + CC([NH])=CCN; 81.7
- C-C: [CH3] + CC(=CCN)N[C]=O; 87.4
- C-H: [CH2]C(=CCN)NC(C)=O + [H]; 88.5
- N-H: CC(=O)[N]C(C)=CCN + [H]; 94.6
- C-C: [CH]=C(C)NC(C)=O + [CH2]N; 97.1
- C-H: [CH2]C(=O)NC(C)=CCN + [H]; 97.8
- C-C: CC(=O)N[C]=CCN + [CH3]; 100.6
- N-H: CC(=O)NC(C)=CC[NH] + [H]; 100.8
- C-N: CC([NH])=O + C[C]=CCN; 108.7
- C-H: CC(=O)NC(C)=[C]CN + [H]; 112.5

CC(Br)=CC#N

- C-Br: C[C]=CC#N + [Br]; 79.2
- C-H: [CH2]C(Br)=CC#N + [H]; 87.6
- C-C: [CH3] + N#CC=[C]Br; 103.9
- C-H: CC(Br)=[C]C#N + [H]; 106.9
- C-C: [CH]=C(C)Br + [C]#N; 130.6